Conformers of C=C[C@H]1CC[C@H]([N+](=O)[O-])C[C@@H]1c1ccccc1, calculated (gas phase, atoms numbered as in the SMILES, hydrogens last, ±0.1 kcal/mol):

| conformer | shape | relative energy (kcal/mol) |
| --- | --- | --- |
| 1 | C1-C2-C3-C4 118°; C5-C6-N7-O8 120°; C10-C11-C12-C13 -63°; C2 on C3 equatorial; N7 on C6 equatorial; C12 on C11 equatorial | 0.00 |
| 2 | C1-C2-C3-C4 -4°; C5-C6-N7-O8 -59°; C10-C11-C12-C13 -61°; C2 on C3 equatorial; N7 on C6 equatorial; C12 on C11 equatorial | 0.18 |
| 3 | C1-C2-C3-C4 -112°; C5-C6-N7-O8 -58°; C10-C11-C12-C13 -76°; C2 on C3 equatorial; N7 on C6 equatorial; C12 on C11 equatorial | 1.26 |
| 4 | C1-C2-C3-C4 128°; C5-C6-N7-O8 148°; C10-C11-C12-C13 -53° | 5.60 |
| 5 | C1-C2-C3-C4 130°; C5-C6-N7-O8 -54°; C10-C11-C12-C13 126° | 5.64 |